**Vibrations of C#CCC(=O)OCC#N, C6H5NO2 (computed, gas phase, harmonic)**

Frequencies (harmonic, cm-1): 30, 56, 78, 128, 239, 280, 306, 332, 380, 422, 564, 611, 660, 669, 713, 887, 930, 958, 979, 1049, 1073, 1185, 1240, 1314, 1374, 1412, 1455, 1478, 1836, 2196, 2304, 3061, 3099, 3104, 3162, 3465
Zero-point energy: 257.4 kJ/mol
Entropy at 298.15 K (vibrations below 60 cm^-1 counted as 60): 401.7 J/(mol K)
Rotational constants (GHz): 4.600, 0.793, 0.750